**Computed tautomers (gas phase, 298.15 K, machine-learned potential, ±1.5 kJ/mol)**

| tautomer A | tautomer B | ΔH (A to B) (kJ/mol) | ΔG (A to B) (kJ/mol) |
| --- | --- | --- | --- |
| CC(=O)CC(O)=CC#N | CC(=O)C=C(O)CC#N | -24.4 | -24.4 |
| C=C(O)C=C(O)CC#N | CC(=O)C=C(O)CC#N | -73.4 | -74.8 |
| CC(O)=CC(O)=CC#N | CC(=O)C=C(O)CC#N | -39.0 | -40.8 |
| CC(=O)CC(=O)CC#N | CC(=O)C=C(O)CC#N | -12.2 | -9.5 |
| CC(O)=CC(O)C=N | CC(=O)C=C(O)CN | -88.3 | -90.1 |
| CC(=O)CC(O)=CN | CC(=O)C=C(O)CN | -32.1 | -32.6 |
| CC(=O)CC(=O)CN | CC(=O)C=C(O)CN | -9.5 | -5.6 |
| C=C(O)C=C(O)CN | CC(=O)C=C(O)CN | -73.1 | -76.9 |
| CC(=O)CC(=O)F | CC(=O)C=C(O)F | 21.4 | 26.6 |
| CC(O)=CC(=O)F | CC(=O)C=C(O)F | 36.5 | 35.2 |
| C=C(O)C=C(O)F | CC(=O)C=C(O)F | -86.5 | -87.5 |
| C=C(O)CC(=O)F | CC(=O)C=C(O)F | -22.3 | -21.6 |
| C=C(O)CC(=O)O | CC(=O)C=C(O)O | -12.6 | -12.8 |
| CC(O)=CC(=O)O | CC(=O)C=C(O)O | 42.0 | 40.2 |
| CC(=O)CC(=O)O | CC(=O)C=C(O)O | 28.6 | 32.1 |
| C=C(O)C=C(O)O | CC(=O)C=C(O)O | -86.3 | -86.3 |
| CC(O)=CC(=O)P(C)C | CC(=O)C=C(O)P(C)C | 3.2 | 2.5 |
| C=C(O)C=C(O)P(C)C | CC(=O)C=C(O)P(C)C | -71.7 | -73.1 |
| C=C(O)CC(=O)P(C)C | CC(=O)C=C(O)P(C)C | -52.5 | -52.8 |
| CC(=O)CC(=O)P(C)C | CC(=O)C=C(O)P(C)C | -9.2 | -6.6 |